# Vibrations, computed (gas phase, harmonic)

## CC(=O)NNC(=O)Nc1ccc(C)cc1, C10H13N3O2

Frequencies (harmonic, cm-1): 22, 25, 28, 47, 63, 76, 96, 152, 163, 244, 294, 301, 340, 365, 394, 415, 460, 512, 516, 544, 575, 584, 643, 650, 684, 716, 720, 777, 809, 821, 853, 888, 951, 952, 989, 999, 1010, 1025, 1039, 1059, 1065, 1138, 1200, 1203, 1245, 1258, 1275, 1305, 1332, 1350, 1406, 1418, 1442, 1476, 1481, 1492, 1497, 1502, 1504, 1554, 1580, 1640, 1669, 1786, 1796, 3037, 3060, 3103, 3126, 3141, 3160, 3160, 3176, 3181, 3252, 3548, 3600, 3627
Zero-point energy: 6.174 eV
Entropy at 298.15 K (vibrations below 60 cm^-1 counted as 60): 525.5 J/(mol K)
Rotational constants (GHz): 1.391, 0.265, 0.237

## C=C(C)[C@H]1NC(=O)[C@H]1OC(C)=O, C8H11NO3

Frequencies (harmonic, cm-1): 50, 54, 57, 74, 90, 125, 189, 198, 243, 274, 347, 361, 393, 459, 507, 521, 582, 605, 665, 682, 738, 781, 842, 912, 924, 931, 972, 986, 1030, 1036, 1056, 1071, 1073, 1161, 1183, 1192, 1266, 1287, 1325, 1354, 1377, 1389, 1414, 1418, 1459, 1480, 1487, 1489, 1503, 1703, 1811, 1866, 3039, 3066, 3092, 3103, 3120, 3132, 3142, 3146, 3184, 3236, 3626
Zero-point energy: 5.014 eV
Entropy at 298.15 K (vibrations below 60 cm^-1 counted as 60): 471.4 J/(mol K)
Rotational constants (GHz): 1.176, 0.844, 0.629

## O=CC[C@H](O)OC(F)(F)F, C4H5F3O3

Frequencies (harmonic, cm-1): 10, 74, 94, 117, 194, 231, 327, 355, 443, 456, 527, 599, 632, 651, 682, 736, 840, 870, 905, 983, 1020, 1076, 1157, 1202, 1237, 1282, 1308, 1329, 1403, 1412, 1431, 1450, 1492, 1772, 2968, 3051, 3108, 3116, 3718
Zero-point energy: 2.744 eV
Entropy at 298.15 K (vibrations below 60 cm^-1 counted as 60): 408.1 J/(mol K)
Rotational constants (GHz): 2.517, 0.795, 0.778

## C[C@H](Cl)CBr, C3H6BrCl

Frequencies (harmonic, cm-1): 103, 185, 238, 254, 346, 407, 653, 711, 860, 922, 1039, 1061, 1160, 1206, 1251, 1288, 1381, 1420, 1481, 1499, 1504, 3050, 3105, 3112, 3134, 3145, 3184
Zero-point energy: 2.337 eV
Entropy at 298.15 K (vibrations below 60 cm^-1 counted as 60): 343.8 J/(mol K)
Rotational constants (GHz): 6.847, 0.944, 0.856

## CSCC(=O)C(=O)O, C4H6O3S

Frequencies (harmonic, cm-1): 68, 81, 97, 152, 181, 253, 302, 399, 462, 534, 605, 695, 709, 746, 778, 832, 896, 987, 1010, 1108, 1193, 1229, 1286, 1365, 1412, 1452, 1474, 1492, 1748, 1844, 3046, 3091, 3137, 3150, 3170, 3671
Zero-point energy: 2.768 eV
Entropy at 298.15 K (vibrations below 60 cm^-1 counted as 60): 392.5 J/(mol K)
Rotational constants (GHz): 2.943, 1.173, 0.993

## CNC(=O)NCBr, C3H7BrN2O

Frequencies (harmonic, cm-1): 74, 85, 122, 168, 242, 287, 320, 491, 512, 543, 595, 642, 772, 896, 934, 1120, 1157, 1188, 1197, 1236, 1292, 1345, 1461, 1483, 1495, 1504, 1518, 1572, 1782, 3050, 3129, 3133, 3162, 3215, 3591, 3648
Zero-point energy: 3.035 eV
Entropy at 298.15 K (vibrations below 60 cm^-1 counted as 60): 385.5 J/(mol K)
Rotational constants (GHz): 3.391, 0.863, 0.742